**Calculated bond lengths and angles (gas phase, atoms numbered as in the SMILES, hydrogens last)**

CS(=O)(=O)C[C@@H](C#N)c1cccs1

bond,length (Å)
C1-S2,1.765
S2=O3,1.432
S2=O4,1.435
S2-C5,1.789
C5-C6,1.536
C6-C7,1.470
C7#N8,1.156
C6-C9,1.503
C9:C10,1.366
C10:C11,1.422
C11:C12,1.365
C12:S13,1.712
S13:C9,1.721

angle,value (degrees)
C1-S2-O3,107.5
C1-S2-O4,108.6
C1-S2-C5,105.7
O3-S2-O4,120.4
O3-S2-C5,106.3
O4-S2-C5,107.4
S2-C5-C6,113.5
C5-C6-C7,108.3
C5-C6-C9,113.7
C7-C6-C9,111.5
C6-C7-N8,178.2
C6-C9-C10,126.4
C6-C9-S13,122.1
C10-C9-S13,111.4

C[S@@](=O)[C@@H](C#N)CCN

bond,length (Å)
C1-S2,1.793
S2=O3,1.484
S2-C4,1.845
C4-C5,1.456
C5#N6,1.157
C4-C7,1.533
C7-C8,1.528
C8-N9,1.461

angle,value (degrees)
C1-S2-O3,105.8
C1-S2-C4,97.0
O3-S2-C4,105.3
S2-C4-C5,109.0
S2-C4-C7,111.4
C5-C4-C7,110.9
C4-C5-N6,177.6
C4-C7-C8,113.7
C7-C8-N9,110.6